Geometry, computed (isolated molecules, Å, at the energy minimum):

12
C4H5F2N
C -0.0419 0.0318 -0.0180
H -0.1188 -2.5882 1.5008
H 0.5483 -1.3582 2.6078
C -0.0482 -1.5225 1.7119
H 0.4619 2.1877 -2.6810
H 1.6020 0.4068 -1.4047
F -1.3324 -1.0705 1.9835
H -1.0522 0.3321 0.2473
N 0.5878 -0.8783 0.6158
F -1.2229 2.0909 -1.5780
C 0.0176 1.6660 -1.8478
C 0.5988 0.7025 -1.1377

Structure: F/C=C\C=N\CF

14
C3H7ClN2O
O 1.5256 -1.8029 1.8556
H -0.7958 -0.9979 -1.6072
C -0.4994 1.0643 -1.0297
H -1.1659 1.8536 0.7305
Cl 2.0033 -1.0185 -0.7589
C -0.6736 -0.4210 -0.6885
C 0.4857 -0.9694 0.0719
N -0.3732 1.9567 0.1104
H -1.5613 -0.5614 -0.0719
N 0.3482 -1.3431 1.2797
H 1.2352 -2.0548 2.7354
H 0.4489 1.7262 0.6532
H -1.3587 1.3789 -1.6214
H 0.3809 1.1894 -1.6589

Structure: NCC/C(Cl)=N/O

14
C3H7ClN2O
H -1.5647 0.5520 0.8901
N 0.9841 -0.9408 1.5080
C 1.1044 0.0173 0.6782
H -0.8948 0.9873 -1.9234
H 0.3722 -2.6861 1.6283
H -0.3863 1.9797 -0.5724
H 0.4447 -0.9187 -1.0866
C -0.6162 0.9573 -0.8706
C 0.6473 0.0920 -0.7386
H 1.4505 0.5175 -1.3416
Cl 1.8383 1.4438 1.3230
N -1.7641 0.5073 -0.1010
O 0.3523 -2.0462 0.9130
H -1.9677 -0.4623 -0.3066

Structure: NCC/C(Cl)=N\O